# Geometry, computed (isolated molecules, Å, at the energy minimum)

21
C5H13NO2
H -1.2348 -1.4922 0.1543
H 2.4083 -1.6697 0.4006
N 0.6641 -0.5962 -0.0128
H -1.5609 0.5844 -1.2203
C 1.3613 -1.6600 0.6963
H -0.7252 -0.4896 1.5147
H 1.2068 1.0186 0.4651
H -1.8265 2.7373 -0.0821
C -1.5405 0.6154 -0.1303
H 0.9279 -2.6464 0.4803
H 0.3615 0.0497 -1.9850
O 1.1596 1.9702 0.7324
H 1.3039 -1.4837 1.7688
C 0.7810 -0.7976 -1.4510
C -0.7327 -0.5503 0.4243
H 1.8341 -0.8731 -1.7133
C -1.1185 2.0086 0.3169
H -1.1061 2.0944 1.4050
O 0.1375 2.4271 -0.1870
H 0.2727 -1.7168 -1.7743
H -2.5735 0.4699 0.1971
SMILES: CN(C)CCCOO